Relaxed molecules: calculated positions (Å); atoms in the order of the SMILES, hydrogens last

## O=C1C[C@H]([SiH3])N1

C4 [C@H]: H9, Si5, N6 anticlockwise seen from C3

atom x y z
O1 -1.068 -1.152 2.486
C2 -0.474 -0.594 1.605
C3 -0.533 0.789 0.939
C4 0.593 0.266 -0.002
Si5 0.131 0.077 -1.814
N6 0.544 -0.986 0.777
H7 -0.248 1.609 1.591
H8 -1.492 1.000 0.468
H9 1.535 0.801 0.136
H10 -1.228 -0.494 -1.882
H11 1.083 -0.831 -2.484
H12 0.162 1.395 -2.480
H13 0.993 -1.880 0.658

## FC(F)(F)O/C=N/COC(F)(F)F

C6=N7 E: O5 and C8 on opposite sides

atom x y z
F1 -2.781 -3.159 -0.199
C2 -1.832 -2.382 0.289
F3 -0.887 -3.148 0.807
F4 -2.352 -1.638 1.251
O5 -1.376 -1.631 -0.759
C6 -0.381 -0.718 -0.547
N7 0.151 -0.531 0.570
C8 1.189 0.437 0.719
O9 1.568 1.112 -0.496
C10 1.097 2.361 -0.629
F11 1.437 2.808 -1.823
F12 1.591 3.192 0.291
F13 -0.237 2.416 -0.519
H14 -0.154 -0.217 -1.479
H15 2.087 -0.070 1.059
H16 0.883 1.166 1.464